Proton affinities of CS(=O)(=O)NCF (computed, isolated molecules, 298.15 K, ±1.8 kJ/mol)

ion formed: atom | proton affinity (kJ/mol)
- CS(=O)(=[OH+])NCF: O | 780.0